Conformers, calculated (gas phase, atoms numbered as in the SMILES, hydrogens last, machine-learned potential, ±0.4 kJ/mol):

**C#CC[C@H](O)CS**

conformer,shape,energy above the lowest (kJ/mol)
1,C2-C3-C4-O5 -175°; C3-C4-O5-H12 -171°; C3-C4-C6-S7 176°; C4-C6-S7-H15 69°,0.0
2,C2-C3-C4-O5 -58°; C3-C4-O5-H12 57°; C3-C4-C6-S7 -174°; C4-C6-S7-H15 -56°,3.1
3,C2-C3-C4-O5 64°; C3-C4-O5-H12 -53°; C3-C4-C6-S7 -62°; C4-C6-S7-H15 80°,3.7
4,C2-C3-C4-O5 -173°; C3-C4-O5-H12 -68°; C3-C4-C6-S7 68°; C4-C6-S7-H15 86°,3.8
5,C2-C3-C4-O5 58°; C3-C4-O5-H12 -51°; C3-C4-C6-S7 -174°; C4-C6-S7-H15 -50°,5.1

**C#CC[C@H](O)C[N+](=O)[O-]**

conformer,shape,energy above the lowest (kJ/mol)
1,C2-C3-C4-O5 -176°; C3-C4-O5-H14 175°; C3-C4-C6-N7 -173°; C4-C6-N7-O8 -15°; hydrogen bond O5-H···O8 2.12 Å,0.0
2,C2-C3-C4-O5 -173°; C3-C4-O5-H14 -75°; C3-C4-C6-N7 56°; C4-C6-N7-O8 -137°; hydrogen bond O5-H···O9 2.04 Å,2.5
3,C2-C3-C4-O5 69°; C3-C4-O5-H14 180°; C3-C4-C6-N7 -169°; C4-C6-N7-O8 -29°; hydrogen bond O5-H···O8 2.08 Å,5.0
4,C2-C3-C4-O5 -58°; C3-C4-O5-H14 53°; C3-C4-C6-N7 -61°; C4-C6-N7-O8 -73°,7.1
5,C2-C3-C4-O5 -63°; C3-C4-O5-H14 -73°; C3-C4-C6-N7 53°; C4-C6-N7-O8 56°; hydrogen bond O5-H···O8 2.10 Å,11.0

**C#CC[C@H](O)C[SiH3]**

conformer,shape,energy above the lowest (kJ/mol)
1,C2-C3-C4-O5 -59°; C3-C4-O5-H12 56°; C3-C4-C6-Si7 173°,0.0
2,C2-C3-C4-O5 60°; C3-C4-O5-H12 -57°; C3-C4-C6-Si7 171°,2.0
3,C2-C3-C4-O5 -57°; C3-C4-O5-H12 53°; C3-C4-C6-Si7 79°,2.4
4,C2-C3-C4-O5 -57°; C3-C4-O5-H12 54°; C3-C4-C6-Si7 -65°,2.8
5,C2-C3-C4-O5 64°; C3-C4-O5-H12 -60°; C3-C4-C6-Si7 -64°,3.4

**C#CC[C@H](O)Cc1ccc(C)cc1**

conformer,shape,energy above the lowest (kJ/mol)
1,C2-C3-C4-O5 61°; C3-C4-O5-H18 -56°; C3-C4-C6-C7 -60°; C4-C6-C7-C8 101°,0.0
2,C2-C3-C4-O5 -174°; C3-C4-O5-H18 -176°; C3-C4-C6-C7 180°; C4-C6-C7-C8 -94°,0.0
3,C2-C3-C4-O5 -58°; C3-C4-O5-H18 53°; C3-C4-C6-C7 -63°; C4-C6-C7-C8 105°,0.7
4,C2-C3-C4-O5 -58°; C3-C4-O5-H18 53°; C3-C4-C6-C7 -63°; C4-C6-C7-C8 105°,0.8
5,C2-C3-C4-O5 -59°; C3-C4-O5-H18 51°; C3-C4-C6-C7 53°; C4-C6-C7-C8 -106°,3.1

**C#CC[C@H](O)Cc1ccc(F)cc1**

conformer,shape,energy above the lowest (kJ/mol)
1,C2-C3-C4-O5 62°; C3-C4-O5-H18 -56°; C3-C4-C6-C7 -60°; C4-C6-C7-C8 -77°,0.0
2,C2-C3-C4-O5 -174°; C3-C4-O5-H18 -178°; C3-C4-C6-C7 -180°; C4-C6-C7-C8 -94°,0.8
3,C2-C3-C4-O5 -58°; C3-C4-O5-H18 52°; C3-C4-C6-C7 -64°; C4-C6-C7-C8 106°,1.0
4,C2-C3-C4-O5 -59°; C3-C4-O5-H18 51°; C3-C4-C6-C7 54°; C4-C6-C7-C8 -106°,2.0
5,C2-C3-C4-O5 -58°; C3-C4-O5-H18 56°; C3-C4-C6-C7 -172°; C4-C6-C7-C8 -82°,2.8

**C#CC[C@H](O)S**

conformer,shape,energy above the lowest (kJ/mol)
1,C2-C3-C4-O5 61°; C3-C4-O5-H11 -62°; C3-C4-S6-H12 44°,0.0
2,C2-C3-C4-O5 60°; C3-C4-O5-H11 -62°; C3-C4-S6-H12 -171°,0.0
3,C2-C3-C4-O5 67°; C3-C4-O5-H11 -165°; C3-C4-S6-H12 53°,0.8
4,C2-C3-C4-O5 -171°; C3-C4-O5-H11 -169°; C3-C4-S6-H12 58°,2.6
5,C2-C3-C4-O5 -65°; C3-C4-O5-H11 -176°; C3-C4-S6-H12 59°,4.5